**Computed deprotonation enthalpies (isolated molecules, 298.15 K, machine-learned potential, ±1.9 kJ/mol)**

C#CCC=CCCO

ion formed: atom | deprotonation enthalpy (kJ/mol)
C#CCC=CCC[O-]: O | 1554.1
[C-]#CCC=CCCO: C | 1561.2

CC(F)CCC(N)=O

CC(F)CCC([NH-])=O: N | 1493.1
CC(F)C[CH-]C(N)=O: C | 1542.4

CCC=NO

CCC=N[O-]: O | 1526.2

C=Cc1ccnc(O)n1

C=Cc1ccnc([O-])n1: O | 1432.8

Sc1ncon1

[S-]c1ncon1: S | 1385.1

CCC=C(O)CS(C)=O

CCC=C([O-])CS(C)=O: O | 1443.9
CCC=C(O)[CH-]S(C)=O: C | 1507.0
[CH2-]S(=O)CC(O)=CCC: C | 1522.3